Reaction thermochemistry (calculated, gas phase, 298.15 K, ±1.2 kcal/mol)

reaction: reaction enthalpy (kcal/mol); Gibbs energy of reaction (kcal/mol); log10 K
CCc1coc(C=Cn2cncn2)c1NC(=O)c1cnccn1 + methane, C = C=Cn1cncn1 + CCc1coc(C)c1NC(=O)c1cnccn1: 7.8; 4.5; -3.3
CCc1coc(C=Cn2cncn2)c1NC(=O)c1cnccn1 + methane, C = ethane, CC + Cc1coc(C=Cn2cncn2)c1NC(=O)c1cnccn1: 2.4; 1.2; -0.9